Conformers, calculated (gas phase, atoms numbered as in the SMILES, hydrogens last, from a machine-learned potential, ±0.004 eV):

**C[S@](=O)[C@H]1C[C@@H]1S**

| conformer | shape | energy above the lowest (eV) |
| --- | --- | --- |
| 1 | C1-S2-C4-C5 80°; C5-C6-S7-H15 -148° | 0.000 |
| 2 | C1-S2-C4-C5 82°; C5-C6-S7-H15 75° | 0.003 |
| 3 | C1-S2-C4-C5 -158°; C5-C6-S7-H15 76° | 0.068 |
| 4 | C1-S2-C4-C5 79°; C5-C6-S7-H15 -24° | 0.086 |
| 5 | C1-S2-C4-C5 -161°; C5-C6-S7-H15 -30° | 0.146 |

15
C[S@](=O)[C@H]1C[C@@H]1S conformer 1, 0.000 eV
C 1.9872 0.7383 1.0803
S 0.5272 -0.2459 1.4278
O 0.8859 -1.6550 1.1322
C -0.4232 0.3293 0.0246
C -0.1454 -0.2827 -1.3147
C -1.3912 -0.6550 -0.5609
S -2.9387 -0.0821 -1.2235
H 2.7288 0.4877 1.8345
H 2.3490 0.4770 0.0881
H 1.7310 1.7950 1.1418
H -0.7263 1.3656 0.0861
H 0.6203 -1.0444 -1.3514
H -0.2409 0.3577 -2.1784
H -1.3846 -1.6462 -0.1296
H -3.5790 0.0603 -0.0569

15
C[S@](=O)[C@H]1C[C@@H]1S conformer 2, 0.003 eV
C 0.2540 0.8778 2.2589
S 0.9028 -0.4801 1.2807
O 2.1281 0.0252 0.6142
C -0.3880 -0.4396 0.0408
C -0.2698 0.5576 -1.0707
C 0.0036 -0.8971 -1.3319
S -1.1856 -1.9132 -2.1800
H 0.9533 1.0472 3.0735
H 0.1865 1.7585 1.6238
H -0.7221 0.6005 2.6546
H -1.3675 -0.7122 0.4115
H 0.6027 1.1960 -1.0521
H -1.1850 0.9802 -1.4553
H 1.0443 -1.1626 -1.4579
H -0.9574 -1.4382 -3.4101

15
C[S@](=O)[C@H]1C[C@@H]1S conformer 3, 0.068 eV
C -1.6865 1.0098 1.2084
S -0.4169 -0.2102 1.5627
O 0.3252 0.2839 2.7423
C 0.5607 0.1243 0.1160
C 1.4918 -0.9550 -0.3441
C 0.2373 -0.6740 -1.1181
S 0.2844 0.2216 -2.6545
H -2.4085 0.9623 2.0192
H -2.1644 0.7729 0.2595
H -1.2187 1.9923 1.1806
H 0.8686 1.1566 0.0073
H 2.4287 -0.6384 -0.7750
H 1.5175 -1.8705 0.2299
H -0.5637 -1.3948 -1.0219
H 0.7445 -0.7809 -3.4123

15
C[S@](=O)[C@H]1C[C@@H]1S conformer 4, 0.086 eV
C 2.3072 0.0614 -0.5262
S 0.9188 1.1930 -0.6365
O 0.9050 1.9682 0.6290
C -0.3584 -0.0478 -0.4593
C -0.6567 -0.5598 0.9265
C -1.6029 0.3826 0.2504
S -3.2251 -0.1002 -0.3110
H 3.2120 0.6624 -0.5656
H 2.2442 -0.4713 0.4203
H 2.2772 -0.6268 -1.3698
H -0.4557 -0.7096 -1.3101
H -0.0688 -0.1454 1.7338
H -0.9436 -1.5968 1.0207
H -1.5994 1.3943 0.6345
H -2.9537 -1.4042 -0.4368

**C[S@](=O)[C@@H]1C[C@@H]1S**

| conformer | shape | energy above the lowest (eV) |
| --- | --- | --- |
| 1 | C1-S2-C4-C5 -102°; C5-C6-S7-H15 -133° | 0.000 |
| 2 | C1-S2-C4-C5 143°; C5-C6-S7-H15 -41° | 0.002 |
| 3 | C1-S2-C4-C5 -92°; C5-C6-S7-H15 67° | 0.073 |

15
C[S@](=O)[C@@H]1C[C@@H]1S conformer 1, 0.000 eV
C -0.4952 -1.0073 2.0268
S 0.5729 -0.9816 0.5816
O 1.9374 -0.6722 1.0708
C -0.0953 0.5307 -0.0791
C -1.0793 0.4552 -1.2127
C 0.3227 0.9316 -1.4666
S 1.3919 -0.1095 -2.4410
H -1.5328 -1.0752 1.7042
H -0.3201 -0.1035 2.6073
H -0.2225 -1.8838 2.6082
H -0.1828 1.3237 0.6530
H -1.8806 1.1773 -1.2352
H -1.3251 -0.5318 -1.5795
H 0.4559 1.9932 -1.6131
H 2.4529 -0.0468 -1.6249

15
C[S@](=O)[C@@H]1C[C@@H]1S conformer 2, 0.002 eV
C 0.3243 -1.6337 -1.3539
S 1.1460 -0.0803 -0.9814
O 2.0107 -0.3064 0.2091
C -0.3066 0.8059 -0.4287
C -0.1167 1.7589 0.7215
C -0.9880 0.5527 0.8911
S -0.6104 -0.7847 2.0195
H -0.3947 -1.4552 -2.1523
H -0.1676 -2.0037 -0.4580
H 1.0927 -2.3240 -1.6927
H -0.9188 1.1144 -1.2672
H -0.5705 2.7366 0.6608
H 0.8506 1.7077 1.2032
H -2.0554 0.7259 0.8818
H 0.7046 -0.8141 1.7471

15
C[S@](=O)[C@@H]1C[C@@H]1S conformer 3, 0.073 eV
C -0.7570 0.7308 2.1183
S 0.1050 -0.6053 1.2774
O 1.4010 -0.7699 1.9710
C 0.4102 0.3316 -0.2075
C -0.5923 0.2324 -1.3217
C 0.7660 -0.3882 -1.4800
S 0.9688 -2.1602 -1.4547
H -0.0825 1.5807 2.2067
H -1.0215 0.3604 3.1051
H -1.6538 0.9932 1.5598
H 0.9127 1.2720 -0.0196
H -1.4164 -0.4516 -1.1726
H -0.8178 1.1259 -1.8837
H 1.4716 0.1394 -2.1046
H 0.3058 -2.3911 -2.5940

**C[S@](=O)[C@H]1C[C@@H]1S(C)(=O)=O**

| conformer | shape | energy above the lowest (eV) |
| --- | --- | --- |
| 1 | C1-S2-C4-C5 83°; C5-C6-S7-C8 83° | 0.000 |
| 2 | C1-S2-C4-C5 78°; C5-C6-S7-C8 -153° | 0.013 |

**C[S@](=O)[C@@H]1C[C@@H]1S(C)(=O)=O**

| conformer | shape | energy above the lowest (eV) |
| --- | --- | --- |
| 1 | C1-S2-C4-C5 -104°; C5-C6-S7-C8 -147° | 0.000 |
| 2 | C1-S2-C4-C5 148°; C5-C6-S7-C8 -6° | 0.103 |
| 3 | C1-S2-C4-C5 -71°; C5-C6-S7-C8 94° | 0.226 |

**C[S@](=O)[C@@H]1C[C@@H]1c1ccc(C(F)(F)F)cc1**

| conformer | shape | energy above the lowest (eV) |
| --- | --- | --- |
| 1 | C1-S2-C4-C5 -90°; C5-C6-C7-C8 -135°; C9-C10-C11-F12 -29° | 0.000 |
| 2 | C1-S2-C4-C5 -91°; C5-C6-C7-C8 46°; C9-C10-C11-F12 -129° | 0.000 |
| 3 | C1-S2-C4-C5 -90°; C5-C6-C7-C8 46°; C9-C10-C11-F12 -57° | 0.001 |
| 4 | C1-S2-C4-C5 134°; C5-C6-C7-C8 172°; C9-C10-C11-F12 -177° | 0.040 |
| 5 | C1-S2-C4-C5 11°; C5-C6-C7-C8 -138°; C9-C10-C11-F12 -90° | 0.172 |

**C[S@](=O)[C@H]1C[C@H]1c1ccc(F)cc1**

| conformer | shape | energy above the lowest (eV) |
| --- | --- | --- |
| 1 | C1-S2-C4-C5 -154°; C5-C6-C7-C8 -1° | 0.000 |
| 2 | C1-S2-C4-C5 -25°; C5-C6-C7-C8 137° | 0.114 |